**Geometry, computed (gas phase, Å, at the energy minimum)**

52
C17H30N4O
H 0.42 4.96 1.09
H -1.25 3.60 1.79
H 0.88 -0.03 -0.78
H 1.59 2.64 1.46
H -0.11 2.35 -0.94
H -1.86 1.36 2.66
H 1.92 3.94 -1.95
H -2.74 -5.26 0.83
H 0.26 -5.43 1.20
C -1.50 -2.99 0.04
C -0.92 1.51 2.12
H -1.92 1.68 0.24
C 2.13 4.67 0.06
H 3.49 4.58 -1.55
C 0.64 2.95 1.00
C -0.30 -3.33 0.91
H 3.02 0.51 -1.57
N -2.76 -3.89 -1.64
N -1.23 -0.23 0.41
H -2.87 -4.54 -2.41
H -0.20 -2.71 1.80
C -1.63 -0.66 -0.83
C -1.76 -5.31 0.35
H -2.38 -2.87 0.68
H 2.10 5.74 -0.16
C 0.21 1.86 -0.02
H 0.62 -3.27 0.33
H -0.16 0.86 2.59
C -2.29 -2.59 -2.16
C -1.68 -4.27 -0.75
H 1.83 0.55 0.57
C -0.63 -4.82 1.30
H 4.16 2.46 -1.56
H -1.63 -2.69 -3.03
C 1.32 0.87 -0.35
H 3.58 2.43 0.08
O -2.05 0.11 -1.69
N -1.52 -2.01 -1.03
H -0.05 3.30 3.05
N 0.77 4.28 0.42
H -0.74 -4.43 -1.30
H -0.94 -4.88 2.34
C 2.36 1.36 -1.35
H -0.63 -0.85 0.93
H 2.83 4.53 0.89
H -1.60 -6.33 0.01
C 3.25 2.54 -0.95
C -0.43 2.94 2.09
H 1.86 1.60 -2.29
H -3.12 -1.94 -2.42
C 2.68 3.95 -1.17
C -1.04 1.19 0.64

Structure: O=C(N[C@H]1CC[C@@H]2NCCCCC[C@H]21)N1CN[C@@H]2CCC[C@H]21

35
C12H17N5O
H 1.93 -4.55 -0.59
C -1.09 4.46 1.35
H 0.86 -3.60 -2.87
C -3.27 4.46 1.95
N -2.12 5.13 1.86
H -4.12 4.99 2.36
C 0.05 -3.95 -1.05
C -3.39 3.14 1.54
H -0.37 -0.46 -2.26
C 1.51 -1.64 0.82
H 2.84 -2.56 -0.57
C 1.76 -2.52 -0.40
O 1.07 2.99 0.26
H 1.32 0.96 -1.31
H -1.18 0.80 0.12
H -0.19 -4.97 -1.34
C 1.79 -0.19 0.45
H -0.71 -1.21 -0.72
H -4.33 2.61 1.62
H -0.79 -3.54 -0.49
H 2.15 -1.97 1.64
C 0.79 0.32 -0.60
H -0.14 4.96 1.26
H 1.77 -1.63 -2.42
N -2.36 2.46 1.03
H 0.48 -1.77 1.16
H 1.76 0.47 1.32
C -1.21 3.13 0.94
H 2.80 -0.12 0.04
C 0.10 -0.82 -1.34
C 1.04 -1.97 -1.68
N -0.25 1.15 -0.01
C -0.01 2.42 0.37
N 1.25 -3.89 -0.22
N 0.27 -3.09 -2.22

Structure: O=C(N[C@H]1CC[C@H]2NCN[C@H]2C1)c1cnccn1

35
C12H17N5O
C -0.00 0.25 0.13
H -2.06 0.14 0.80
N 2.13 -5.49 0.35
N 0.12 -1.19 -0.06
C -1.15 4.09 1.31
H 1.08 2.73 0.41
H -1.01 3.05 -1.77
H -0.77 2.18 1.92
H -0.54 -1.69 -0.64
H -2.71 2.37 -0.22
C -0.72 3.01 -0.72
H -0.28 4.30 1.92
H 0.38 0.45 1.13
C 0.84 1.03 -0.87
C 1.12 -3.35 0.11
H 1.87 0.70 -0.80
H 2.90 -3.78 1.23
H 0.49 0.79 -1.88
N 0.14 -3.81 -0.67
C -1.47 0.64 0.02
C 2.12 -4.19 0.61
H 1.35 3.10 -1.28
N -0.86 4.33 -0.12
H 1.14 -7.00 -0.65
C 0.16 -5.11 -0.93
H -1.96 4.75 1.62
C -1.69 2.15 0.11
H -1.67 4.79 -0.53
H -0.63 -5.50 -1.56
C 0.72 2.52 -0.60
N -1.53 2.67 1.47
O 2.05 -1.41 1.12
C 1.15 -1.88 0.44
H -1.85 0.30 -0.95
C 1.15 -5.95 -0.43

Structure: O=C(N[C@H]1CC[C@@H]2NCN[C@@H]2C1)c1cnccn1

47
C18H23N3O2S
N 2.30 0.33 -1.09
H -5.95 -1.71 3.91
H 2.94 -0.14 -1.70
C -0.73 -0.41 -3.24
C -1.32 -0.93 -0.86
H 0.81 1.12 -3.35
H 0.44 -0.75 0.43
H -1.14 1.37 0.70
H -1.58 -1.98 -1.06
C 6.06 1.15 1.48
H -2.54 2.74 -0.84
H -0.92 -0.77 2.05
H 0.46 1.22 -1.04
H 1.42 -0.53 -3.30
H -3.22 -0.76 0.07
C 0.20 -0.87 -0.63
C 0.66 0.14 -2.89
C 2.76 0.84 0.07
H -1.67 -2.24 1.45
O -1.76 1.25 -1.93
O 2.03 1.35 0.91
H 5.25 -0.12 -1.44
H 7.47 0.32 0.03
C 5.29 0.32 -0.46
H -2.73 -0.49 -2.43
C -2.19 -0.48 0.32
C -1.84 -1.18 1.64
C -2.93 -1.02 2.65
C -1.73 -0.16 -2.13
C 0.88 0.28 -1.38
S -4.18 -0.13 4.54
C -4.97 -1.35 3.65
H -4.40 -2.52 1.92
H -3.63 1.37 -1.08
N -2.82 -0.13 3.61
H 4.10 1.68 2.14
N 4.70 1.28 1.45
H 6.63 1.49 2.33
C -4.15 -1.75 2.63
H -2.81 1.37 1.25
C -2.16 1.04 0.45
C 4.22 0.79 0.27
C 6.46 0.56 0.31
H -1.09 0.03 -4.16
H -0.68 -1.49 -3.40
C -2.60 1.66 -0.87
H 0.66 -1.80 -0.95

Structure: O=C(N[C@H]1CC[C@@H]2OCC[C@H](Cc3ccsn3)[C@@H]2C1)c1ccc[nH]1

51
C17H28N2O2S2
O 1.21 1.18 2.46
H -3.10 0.47 2.09
H -0.92 -2.03 4.27
H 2.04 -0.82 -4.00
C 1.23 0.90 -5.07
H -0.93 0.17 3.19
O -2.86 -3.72 3.98
C -2.45 -2.76 3.02
H 0.70 -1.47 2.43
H -0.84 0.35 0.25
H 0.29 -0.70 -3.87
N 1.08 1.89 0.31
C -3.23 -1.46 3.08
H -2.55 -3.18 2.01
H -0.36 -4.45 2.51
C 0.59 1.20 1.40
H -1.61 -4.71 5.25
H 3.02 2.78 -1.33
C 2.18 1.95 -3.11
H 3.44 2.74 -5.66
C -1.76 -4.61 4.18
C 2.32 3.09 -2.11
C -0.53 -3.99 3.49
H -4.28 -1.62 2.87
C -0.36 -1.66 2.25
H 0.30 0.90 -5.64
C -2.61 -0.51 2.05
C 1.01 3.54 -1.47
H 0.53 2.76 -4.22
C 0.26 2.42 -0.76
H -3.14 -1.04 4.08
H -2.00 -5.59 3.77
H -2.80 -0.90 1.04
H 0.38 -4.09 4.08
H 0.35 3.96 -2.23
C -1.11 -0.32 2.24
H 1.94 0.17 -1.85
H -0.45 -2.14 1.26
H 2.78 3.94 -2.62
N -0.61 0.58 1.21
H 1.22 4.33 -0.75
H 1.89 2.44 0.56
C 1.48 2.28 -4.43
S 2.34 3.47 -5.48
H 3.19 1.60 -3.36
H -0.69 2.79 -0.38
C -0.98 -2.54 3.31
S -0.23 1.15 -1.98
H 2.03 0.67 -5.77
C 1.41 0.71 -2.63
C 1.21 -0.11 -3.91

Structure: O=C(N[C@H]1CC[C@@H]2OCC[C@H]2C1)N[C@H]1CC[C@@H]2[C@@H](S)CC[C@@H]2S1

39
C15H19N3O2
C 2.43 1.02 -1.33
H 2.65 -0.79 -0.40
H -0.13 1.15 0.02
H -1.33 -2.26 -2.03
H -2.91 -2.11 -0.23
H -2.12 -2.30 3.20
C -0.23 0.07 0.10
O 1.68 1.81 -1.87
H -3.87 3.01 2.47
C -1.70 -0.33 -0.02
C -0.96 -2.52 -1.04
C -2.86 1.58 1.21
C 0.50 -2.10 -0.90
N -3.86 1.17 3.35
H -1.06 -3.60 -0.93
H -2.10 0.06 -0.96
C -2.50 -2.02 2.23
H 3.93 2.44 -3.01
N -3.50 -0.11 3.28
H 5.06 2.91 -0.16
C 4.56 2.14 -2.18
H 0.15 -0.24 1.08
C 3.88 1.30 -1.13
O -1.52 -2.35 1.27
H -3.42 -2.60 2.04
H 1.09 -2.57 -1.68
C -2.48 0.25 1.13
H -2.63 2.28 0.42
C -1.86 -1.85 -0.02
H 0.26 -0.25 -1.96
H 4.47 0.53 -0.65
H 0.88 -2.44 0.06
H 5.58 1.90 -2.41
C 4.25 2.74 -0.85
C 0.62 -0.59 -0.99
H 3.42 3.43 -0.80
N 2.01 -0.19 -0.89
C -3.55 1.98 2.35
C -2.84 -0.55 2.22

Structure: O=C(N[C@H]1CC[C@H]2OCc3nnccc3[C@H]2C1)C1CC1